Bond lengths and angles of CN[C@H]1C[C@H](C(F)F)CC[C@H]1/C(O)=C\c1ncns1, computed (gas phase, atoms numbered as in the SMILES, hydrogens last)

bond	length (Å)
C1-N2	1.460
N2-C3	1.467
C3-C4	1.525
C4-C5	1.526
C5-C6	1.505
C6-F7	1.361
C6-F8	1.362
C5-C9	1.526
C9-C10	1.524
C10-C11	1.532
C11-C12	1.500
C12-O13	1.359
C12=C14	1.349
C14-C15	1.443
C15:N16	1.321
N16:C17	1.361
C17:N18	1.313
N18:S19	1.649
C11-C3	1.541
S19:C15	1.723

angle	value (degrees)
C1-N2-C3	113.8
N2-C3-C4	111.8
N2-C3-C11	109.4
C4-C3-C11	109.0
C3-C4-C5	112.2
C4-C5-C6	110.1
C4-C5-C9	110.1
C6-C5-C9	110.7
C5-C6-F7	110.6
C5-C6-F8	110.4
F7-C6-F8	106.6
C5-C9-C10	110.6
C9-C10-C11	110.8
C10-C11-C12	112.8